**Conformers, computed (gas phase, atoms numbered as in the SMILES, hydrogens last, ±0.004 eV)**

C=C[C@@H](OC(=O)C[S@](C)=O)c1ccccc1:

conformer: shape, energy above the lowest (eV)
1: C1-C2-C3-O4 123°; C2-C3-O4-C5 -164°; C3-O4-C5-O6 5°; O4-C5-C7-S8 86°; C5-C7-S8-C9 49°, 0.000
2: C1-C2-C3-O4 -4°; C2-C3-O4-C5 -166°; C3-O4-C5-O6 5°; O4-C5-C7-S8 82°; C5-C7-S8-C9 49°, 0.009
3: C1-C2-C3-O4 115°; C2-C3-O4-C5 -94°; C3-O4-C5-O6 1°; O4-C5-C7-S8 94°; C5-C7-S8-C9 67°, 0.018
4: C1-C2-C3-O4 -133°; C2-C3-O4-C5 -155°; C3-O4-C5-O6 2°; O4-C5-C7-S8 -95°; C5-C7-S8-C9 -76°, 0.068
5: C1-C2-C3-O4 -1°; C2-C3-O4-C5 -158°; C3-O4-C5-O6 4°; O4-C5-C7-S8 -172°; C5-C7-S8-C9 -71°, 0.075

CS(=O)(=O)[N@@]1C[C@@H]1[C@@H]1CO1:

1: C1-S2-N5-C6 -162°; C6-C7-C8-C9 -62°, 0.000
2: C1-S2-N5-C6 102°; C6-C7-C8-C9 178°, 0.027
3: C1-S2-N5-C6 -170°; C6-C7-C8-C9 171°, 0.053